Effects of one substituent (calculated, isolated molecules, 298.15 K, ±0.5 kcal/mol)

Bond dissociation enthalpy

substituent      molecule               product                       bond dissociation enthalpy (kcal/mol)
methylthio       CSC(O)C(=O)OCBr        CS[CH]C(=O)OCBr + [OH]        80.2
hydroxymethyl    O=C(OCBr)C(O)CO        O=C([CH]CO)OCBr + [OH]        91.3
trifluoromethyl  O=C(OCBr)C(O)C(F)(F)F  O=C([CH]C(F)(F)F)OCBr + [OH]  94.7
acetoxy          CC(=O)OC(O)C(=O)OCBr   CC(=O)O[CH]C(=O)OCBr + [OH]   93.6
tert-butyl       CC(C)(C)C(O)C(=O)OCBr  CC(C)(C)[CH]C(=O)OCBr + [OH]  91.9

substituent  molecule                        product                               bond dissociation enthalpy (kcal/mol)
acetyl       CC(=O)OCC(=O)Nc1cccc(C(C)=O)c1  CC(=O)OC[C]=O + CC(=O)c1cccc([NH])c1  85.7
H            CC(=O)OCC(=O)Nc1ccccc1          CC(=O)OC[C]=O + [NH]c1ccccc1          84.9
chloro       CC(=O)OCC(=O)Nc1cccc(Cl)c1      CC(=O)OC[C]=O + [NH]c1cccc(Cl)c1      85.4
formyl       CC(=O)OCC(=O)Nc1cccc(C=O)c1     CC(=O)OC[C]=O + [NH]c1cccc(C=O)c1     85.8
cyclopropyl  CC(=O)OCC(=O)Nc1cccc(C2CC2)c1   CC(=O)OC[C]=O + [NH]c1cccc(C2CC2)c1   85.0

Deprotonation enthalpy

substituent     molecule            product       deprotonation enthalpy (kcal/mol)
cyano           N#CCN               N#C[CH-]N     376.0
methylsulfinyl  CS(=O)CN            CS(=O)[CH-]N  378.0
carboxy         glycine (NCC(=O)O)  N[CH-]C(=O)O  369.8
acetyl          CC(=O)CN            CC(=O)[CH-]N  366.0
carbamoyl       NCC(N)=O            N[CH-]C(N)=O  376.9